# Calculated isomers (isolated molecules, 298.15 K)

## C6H9N3O (±0.2 kcal/mol)

isomer               relative enthalpy (kcal/mol)
C/N=C(\CC#N)CC(N)=O  1.3
C/N=C(/CC#N)CC(N)=O  0.0

## C7H12BrNO2 (±0.5 kcal/mol)

isomer                         relative enthalpy (kcal/mol)
CC(C)(C)/C=N/OC(=O)CBr         50.6
CC(=O)ON1CCC(Br)CC1            42.0
CC(=O)N[C@@H]1CCC[C@@H](Br)O1  7.1
CC(=O)NCC[C@@H](Br)C(C)=O      4.6
CC(=O)C[C@@H](Br)CCC(N)=O      0.0

## C5H9NS (±0.3 kcal/mol)

isomer                 relative enthalpy (kcal/mol)
C=CN1C[C@@H]1SC        32.2
C=CCN/C=C\S            16.1
C=CC/C=N/CS            15.8
C=CC/N=C/CS            15.2
N=C(CS)C1CC1           11.7
C1CN[C@@H]2S[C@@H]2C1  0.0

## C7H14O3S (±0.2 kcal/mol)

isomer                             relative enthalpy (kcal/mol)
CC(C)(C)[C@@H]1O[C@@H]1S(C)(=O)=O  7.2
CC(C)(C)[C@@H]1O[C@H]1S(C)(=O)=O   0.0